Proton affinities of CCCOC(=O)CN (computed, isolated molecules, 298.15 K, ±0.5 kcal/mol)

ion formed,atom,proton affinity (kcal/mol)
CCCOC(=O)C[NH3+],N,217.7
CCCOC(=[OH+])CN,O,211.2